## Calculated geometry of CC(=O)OC[C@@H](Cl)OC(C)=O, C6H9ClO4 (isolated molecules, Å, at the energy minimum)

Rotational constants (GHz): 1.101, 0.797, 0.530

20
C6H9ClO4
C 0.05 -0.64 2.74
C -0.03 -1.39 1.45
O 0.65 -2.32 1.13
O -0.99 -0.87 0.64
C -1.05 -1.43 -0.67
C 0.06 -0.83 -1.51
Cl -0.04 -1.51 -3.14
O -0.13 0.57 -1.62
C 0.63 1.35 -0.81
C 0.33 2.79 -1.07
O 1.42 0.92 -0.02
H -0.94 -0.39 3.11
H 0.60 -1.23 3.46
H 0.59 0.29 2.54
H -2.01 -1.16 -1.07
H -0.93 -2.51 -0.63
H 1.04 -1.05 -1.11
H 0.59 3.04 -2.10
H -0.73 2.97 -0.94
H 0.91 3.41 -0.38